Effects of one substituent, computed (isolated molecules, 298.15 K, ±0.6 kcal/mol)

**Bond dissociation enthalpy**

substituent: molecule, product, bond dissociation enthalpy (kcal/mol)
dimethylamino: CN(C)c1cc2cccc(C(F)(F)F)c2[nH]1, CN(C)c1cc2c[c]cc(C(F)(F)F)c2[nH]1 + [H], 113.4
aminomethyl: NCc1cc2cccc(C(F)(F)F)c2[nH]1, NCc1cc2c[c]cc(C(F)(F)F)c2[nH]1 + [H], 113.5
hydroxy: Oc1cc2cccc(C(F)(F)F)c2[nH]1, Oc1cc2c[c]cc(C(F)(F)F)c2[nH]1 + [H], 113.6
tert-butyl: CC(C)(C)c1cc2cccc(C(F)(F)F)c2[nH]1, CC(C)(C)c1cc2c[c]cc(C(F)(F)F)c2[nH]1 + [H], 113.6
fluoro: Fc1cc2cccc(C(F)(F)F)c2[nH]1, Fc1cc2c[c]cc(C(F)(F)F)c2[nH]1 + [H], 113.7
vinyl: C=Cc1cc2cccc(C(F)(F)F)c2[nH]1, C=Cc1cc2c[c]cc(C(F)(F)F)c2[nH]1 + [H], 113.7
acetyl: CC(=O)c1cc2cccc(C(F)(F)F)c2[nH]1, CC(=O)c1cc2c[c]cc(C(F)(F)F)c2[nH]1 + [H], 113.9
methylsulfonyl: CS(=O)(=O)c1cc2cccc(C(F)(F)F)c2[nH]1, CS(=O)(=O)c1cc2c[c]cc(C(F)(F)F)c2[nH]1 + [H], 113.9

chloro: CS(=O)(=O)OCCCl, CS(=O)(=O)O[CH]CCl + [H], 96.1
dimethylphosphino: CP(C)CCOS(C)(=O)=O, CP(C)C[CH]OS(C)(=O)=O + [H], 97.0
aminomethyl: CS(=O)(=O)OCCCN, CS(=O)(=O)O[CH]CCN + [H], 98.8
4-cyanophenyl: CS(=O)(=O)OCCc1ccc(C#N)cc1, CS(=O)(=O)O[CH]Cc1ccc(C#N)cc1 + [H], 98.8
methoxycarbonyl: COC(=O)CCOS(C)(=O)=O, COC(=O)C[CH]OS(C)(=O)=O + [H], 99.2
phenoxy: CS(=O)(=O)OCCOc1ccccc1, CS(=O)(=O)O[CH]COc1ccccc1 + [H], 99.3
ethyl: CCCCOS(C)(=O)=O, CCC[CH]OS(C)(=O)=O + [H], 99.8
hydroxy: CS(=O)(=O)OCCO, CS(=O)(=O)O[CH]CO + [H], 100.9

**Deprotonation enthalpy**

substituent: molecule, product, deprotonation enthalpy (kcal/mol)
nitro: NC(C(=O)NC[N+](=O)[O-])[N+](=O)[O-], NC(C(=O)[N-]C[N+](=O)[O-])[N+](=O)[O-], 329.4
chloro: NC(Cl)C(=O)NC[N+](=O)[O-], NC(Cl)C(=O)[N-]C[N+](=O)[O-], 333.6
methylthio: CSC(N)C(=O)NC[N+](=O)[O-], CSC(N)C(=O)[N-]C[N+](=O)[O-], 338.4
ethynyl: C#CC(N)C(=O)NC[N+](=O)[O-], C#CC(N)C(=O)[N-]C[N+](=O)[O-], 338.6
acetoxy: CC(=O)OC(N)C(=O)NC[N+](=O)[O-], CC(=O)OC(N)C(=O)[N-]C[N+](=O)[O-], 339.0
phenyl: NC(C(=O)NC[N+](=O)[O-])c1ccccc1, NC(C(=O)[N-]C[N+](=O)[O-])c1ccccc1, 339.3
benzyl: NC(Cc1ccccc1)C(=O)NC[N+](=O)[O-], NC(Cc1ccccc1)C(=O)[N-]C[N+](=O)[O-], 341.1
ethyl: CCC(N)C(=O)NC[N+](=O)[O-], CCC(N)C(=O)[N-]C[N+](=O)[O-], 342.7